Isomers (computed, isolated molecules, 298.15 K, ±0.9 kJ/mol):

**C9H19O2PSi**

isomer,ΔH relative to the lowest isomer listed (kJ/mol)
CP(C)CC(=O)/C=C(/O)[Si](C)(C)C,32.0
CP(C)CC(=O)/C=C(\O)[Si](C)(C)C,0.0

**C8H14O2S**

isomer,ΔH relative to the lowest isomer listed (kJ/mol)
COCS[C@@H]1CCC[C@@H]1C=O,9.3
COCS[C@@H]1CCC[C@H]1C=O,0.0

**C9H13NOS**

isomer,ΔH relative to the lowest isomer listed (kJ/mol)
C#C[C@@H]1C[C@@H]2CCN[C@@]2(OC)S1,37.0
C#C[C@@H]1C[C@H]2CCN[C@]2(OC)S1,36.6
C#C[C@@H]1C[C@H]2CCN[C@@]2(OC)S1,4.6
C#C[C@@H]1C[C@@H]2CCN[C@]2(OC)S1,0.0

**C4H8N2O2**

isomer,ΔH relative to the lowest isomer listed (kJ/mol)
O=C(NO)NC1CC1,212.1
CC(=O)N/C=[N+](/C)[O-],164.6
NC(=O)[C@@H]1CNOC1,160.7
COC(=O)N1C[C@@H]1N,120.9
NC/N=C/CC(=O)O,39.3
CC(=N)OCC(N)=O,0.0